**Calculated reaction thermochemistry (isolated molecules, 298.15 K, ±0.7 kcal/mol)**

{"reaction": "CN=C(C)CC#CCC(C)C + water (O) -> CC(=O)CC#CCC(C)C + methylamine (CN)", "type": "reverse of the imine formation with methylamine", "heat_of_reaction_kcal_per_mol": 0.2}
{"reaction": "COC(C)(O)CC#CCC(C)C -> CC(=O)CC#CCC(C)C + methanol (CO)", "type": "reverse of the addition of methanol to the carbonyl group", "heat_of_reaction_kcal_per_mol": 10.1}